Geometry, calculated (gas phase, Å, at the energy minimum)

C#C/C(CCCl)=N\O, C5H6ClNO

14
C#C/C(CCCl)=N\O
C 0.364 1.094 1.459
H -1.922 -2.862 -0.881
N -0.691 -1.722 -0.101
C -0.349 0.950 -2.392
H 0.984 -0.967 1.512
C 0.880 -0.165 0.785
H 0.224 1.899 0.743
C -0.244 0.209 -1.446
H -0.454 1.585 -3.237
Cl 1.533 1.673 2.675
H -0.571 0.906 1.978
O -1.545 -2.022 -1.154
C -0.067 -0.614 -0.290
H 1.857 0.037 0.346

Rotational constants (GHz): 3.372, 0.772, 0.653

C#C/C(CF)=N\O, C4H4FNO

11
C#C/C(CF)=N\O
H 1.448 3.087 0.282
F 0.655 -0.890 -2.122
H -1.133 -0.023 -1.877
C 0.993 2.130 0.210
C -0.132 -0.239 0.002
N -0.419 -1.024 0.978
O -0.078 -0.477 2.201
H -0.341 -1.165 2.818
C 0.481 1.040 0.143
H -0.985 -1.702 -1.273
C -0.492 -0.737 -1.362

Rotational constants (GHz): 3.486, 2.191, 1.436

C#C/C(CN(C)C)=N/O, C6H10N2O

19
C#C/C(CN(C)C)=N/O
C 0.994 0.084 -1.363
C 1.743 1.416 0.484
H -2.259 -4.084 0.832
H 1.496 0.765 -2.047
C -0.119 -0.057 0.763
H -0.986 1.586 -0.463
H 0.117 -0.324 -1.861
H -0.323 0.517 1.672
O -1.960 1.512 -0.605
H 1.678 -0.741 -1.120
C -1.801 -1.900 0.425
H 2.250 2.078 -0.215
N 0.590 0.815 -0.168
N -2.311 0.200 -0.407
H 2.458 0.657 0.828
H 0.487 -0.927 1.047
C -2.028 -3.064 0.649
C -1.442 -0.533 0.207
H 1.416 2.001 1.342

Rotational constants (GHz): 2.428, 1.139, 0.921

C#C/C(CN(C)C)=N\O, C6H10N2O

19
C#C/C(CN(C)C)=N\O
H -3.934 0.558 0.927
C 2.418 0.406 -0.186
H 1.007 0.940 -2.333
H 2.596 1.414 0.220
H 2.957 0.319 -1.128
H 0.559 2.110 -1.071
C -1.109 -0.341 0.704
O -3.319 -0.160 0.762
N -2.087 0.470 0.893
H 0.186 1.256 1.208
N 1.010 0.139 -0.411
H 2.824 -0.325 0.511
C 0.470 1.062 -1.394
C -1.269 -1.724 0.388
H 0.814 -0.362 1.586
C -1.363 -2.901 0.139
H -0.582 0.848 -1.570
H -1.456 -3.934 -0.086
C 0.276 0.224 0.839

Rotational constants (GHz): 2.591, 1.029, 0.858